# Computed heats of reaction (isolated molecules, 298.15 K, from a machine-learned potential, ±0.03 eV)

reaction	type	heat of reaction (eV)	Gibbs energy of reaction (eV)
O=P(O)(O)OCBr + hydrogen chloride (Cl) ⇌ O=P(O)(O)OCCl + hydrogen bromide (Br)	exchange of bromine for chlorine	0.065	0.057
O=P(O)(O)OCC(F)F + water (O) ⇌ phosphoric acid (O=P(O)(O)O) + OCC(F)F	hydrolysis of the phosphate	0.024	-0.032
O=P(O)(O)OCC1CC1 + hydrogen ([H][H]) ⇌ CCCCOP(=O)(O)O	opening of the three-membered ring with hydrogen	-1.572	-1.227
O=P(O)(O)OCC1CO1 + methane (C) ⇌ methyloxirane (CC1CO1) + methyl phosphate (COP(=O)(O)O)	exchange of groups with methane	0.324	0.147
O=P(O)(O)OCCCO + chlorine (ClCl) ⇌ O=P(O)(O)OCC(Cl)CO + hydrogen chloride (Cl)	chlorination of a saturated carbon	-1.254	-1.227
O=[N+]([O-])COP(=O)(O)O + water (O) ⇌ phosphoric acid (O=P(O)(O)O) + O=[N+]([O-])CO	hydrolysis of the phosphate	0.043	-0.048